Computed molecules in contact (gas phase, best geometry found, against the relaxed molecules far apart, from a machine-learned potential, ±0.1 kcal/mol):

pair: energy gained on contact (kcal/mol), closest contact
O=COCCO with CCO (ethanol): 10.2, H···O 1.93 Å
COC1C=C1 with CC (ethane): 2.0, O···H 2.69 Å
NCCN=C=O with CC(N)=O (acetamide): 9.6, N···H 2.05 Å
C[C@@H](F)N=O with S (hydrogen sulfide): 3.0, O···H 2.46 Å
CCOC(=O)O with Clc1ccccc1 (chlorobenzene): 4.7, H···C 2.87 Å
OCP with CC#N (acetonitrile): 5.8, H···N 2.05 Å
C#CNC(C)=O with N#Cc1ccccc1 (benzonitrile): 5.9, H···N 2.12 Å
C=CC[SiH2]CC with C1CCOC1 (tetrahydrofuran): 4.1, H···H 2.26 Å